Calculated bond dissociation enthalpies of CN(C=O)CC(N)=O (isolated molecules, 298.15 K, ±0.02 eV)

bond,radicals formed,bond dissociation enthalpy (eV)
C-N,[CH3] (methyl radical) + NC(=O)C[N]C=O,4.092
C-N,C[N]CC(N)=O + [CH]=O (formyl radical),4.036
C-N,C[N]C=O + [CH2]C(N)=O,3.977
C-C,[CH2]N(C)C=O + N[C]=O,3.548
C-N,CN(C=O)C[C]=O + [NH2] (amino radical),4.394
C-H,[CH2]N(C=O)CC(N)=O + [H] (hydrogen atom),4.103
C-H,CN([C]=O)CC(N)=O + [H] (hydrogen atom),4.167
C-H,CN([CH]C(N)=O)C=O + [H] (hydrogen atom),3.915
N-H,CN(C=O)CC([NH])=O + [H] (hydrogen atom),5.004